## Conformers (calculated, isolated molecules, atoms numbered as in the SMILES, hydrogens last, ±0.1 kcal/mol)

### OCCCOc1ncncn1

conformer: shape | energy above the lowest (kcal/mol)
- 1: H12-O1-C2-C3 52°; O1-C2-C3-C4 -79°; C2-C3-C4-O5 58°; C3-C4-O5-C6 179°; C4-O5-C6-N7 -1° | 0.00
- 2: H12-O1-C2-C3 -174°; O1-C2-C3-C4 62°; C2-C3-C4-O5 63°; C3-C4-O5-C6 -179°; C4-O5-C6-N7 -1° | 0.13
- 3: H12-O1-C2-C3 -63°; O1-C2-C3-C4 73°; C2-C3-C4-O5 -57°; C3-C4-O5-C6 -81°; C4-O5-C6-N7 -7° | 0.36
- 4: H12-O1-C2-C3 -70°; O1-C2-C3-C4 -61°; C2-C3-C4-O5 -67°; C3-C4-O5-C6 180°; C4-O5-C6-N7 -180° | 0.79
- 5: H12-O1-C2-C3 88°; O1-C2-C3-C4 -56°; C2-C3-C4-O5 -55°; C3-C4-O5-C6 -178°; C4-O5-C6-N7 1° | 0.84

### OCCCOc1snnc1F

- 1: H12-O1-C2-C3 174°; O1-C2-C3-C4 -60°; C2-C3-C4-O5 -63°; C3-C4-O5-C6 177°; C4-O5-C6-S7 2° | 0.00
- 2: H12-O1-C2-C3 -177°; O1-C2-C3-C4 -59°; C2-C3-C4-O5 -177°; C3-C4-O5-C6 -179°; C4-O5-C6-S7 1° | 0.90
- 3: H12-O1-C2-C3 75°; O1-C2-C3-C4 61°; C2-C3-C4-O5 67°; C3-C4-O5-C6 -178°; C4-O5-C6-S7 2° | 0.90
- 4: H12-O1-C2-C3 175°; O1-C2-C3-C4 -61°; C2-C3-C4-O5 -66°; C3-C4-O5-C6 178°; C4-O5-C6-S7 -177° | 1.20

### OCCCSc1nnn([C@H](NC2CCC2)OC(F)(F)F)c1F

- 1: H23-O1-C2-C3 -91°; O1-C2-C3-C4 61°; C2-C3-C4-S5 66°; C3-C4-S5-C6 -107°; C4-S5-C6-N7 40°; hydrogen bond O1-H···N7 1.99 Å | 0.00
- 2: H23-O1-C2-C3 80°; O1-C2-C3-C4 -51°; C2-C3-C4-S5 -55°; C3-C4-S5-C6 179°; C4-S5-C6-N7 73° | 0.43
- 3: H23-O1-C2-C3 -63°; O1-C2-C3-C4 -176°; C2-C3-C4-S5 -179°; C3-C4-S5-C6 -65°; C4-S5-C6-N7 -65° | 1.01
- 4: H23-O1-C2-C3 22°; O1-C2-C3-C4 59°; C2-C3-C4-S5 -152°; C3-C4-S5-C6 74°; C4-S5-C6-N7 -5°; hydrogen bond O1-H···N7 2.15 Å | 1.02
- 5: H23-O1-C2-C3 173°; O1-C2-C3-C4 -60°; C2-C3-C4-S5 -64°; C3-C4-S5-C6 -66°; C4-S5-C6-N7 -70° | 1.67

### OCCCc1conc1Oc1ccc(F)cn1

- 1: H18-O1-C2-C3 -75°; O1-C2-C3-C4 68°; C2-C3-C4-C5 -74°; C3-C4-C5-C6 -48°; N8-C9-O10-C11 105°; hydrogen bond O1-H···N17 2.02 Å | 0.00
- 2: H18-O1-C2-C3 71°; O1-C2-C3-C4 -52°; C2-C3-C4-C5 -55°; C3-C4-C5-C6 -35°; N8-C9-O10-C11 102°; hydrogen bond O1-H···N17 1.99 Å | 0.01
- 3: H18-O1-C2-C3 -180°; O1-C2-C3-C4 59°; C2-C3-C4-C5 61°; C3-C4-C5-C6 -119°; N8-C9-O10-C11 -119° | 2.02
- 4: H18-O1-C2-C3 -67°; O1-C2-C3-C4 -59°; C2-C3-C4-C5 -65°; C3-C4-C5-C6 -95°; N8-C9-O10-C11 -117° | 2.25
- 5: H18-O1-C2-C3 70°; O1-C2-C3-C4 58°; C2-C3-C4-C5 64°; C3-C4-C5-C6 -111°; N8-C9-O10-C11 -114° | 2.49

### OCCCc1nc(CSc2cnsc2)nc2cncnc12

- 1: H22-O1-C2-C3 77°; O1-C2-C3-C4 -59°; C2-C3-C4-C5 -64°; C3-C4-C5-N6 -87°; N6-C7-C8-S9 -76°; hydrogen bond O1-H···N20 2.05 Å | 0.00
- 2: H22-O1-C2-C3 77°; O1-C2-C3-C4 -58°; C2-C3-C4-C5 -65°; C3-C4-C5-N6 -88°; N6-C7-C8-S9 -76°; hydrogen bond O1-H···N20 2.03 Å | 0.02
- 3: H22-O1-C2-C3 -163°; O1-C2-C3-C4 75°; C2-C3-C4-C5 -54°; C3-C4-C5-N6 118°; N6-C7-C8-S9 -113°; hydrogen bond O1-H···N12 2.03 Å | 0.34
- 4: H22-O1-C2-C3 26°; O1-C2-C3-C4 -73°; C2-C3-C4-C5 88°; C3-C4-C5-N6 -39°; N6-C7-C8-S9 96°; hydrogen bond O1-H···N6 1.86 Å | 1.18
- 5: H22-O1-C2-C3 -34°; O1-C2-C3-C4 84°; C2-C3-C4-C5 -77°; C3-C4-C5-N6 19°; N6-C7-C8-S9 -76°; hydrogen bond O1-H···N6 1.87 Å | 2.56

### OCCCc1oncc1/N=C/c1ccc2cccnc2c1

- 1: H22-O1-C2-C3 82°; O1-C2-C3-C4 -53°; C2-C3-C4-C5 -59°; C3-C4-C5-O6 -90°; C8-C9-N10-C11 -16°; hydrogen bond O1-H···N10 1.97 Å | 0.00
- 2: H22-O1-C2-C3 -83°; O1-C2-C3-C4 53°; C2-C3-C4-C5 59°; C3-C4-C5-O6 89°; C8-C9-N10-C11 18°; hydrogen bond O1-H···N10 2.00 Å | 2.10
- 3: H22-O1-C2-C3 170°; O1-C2-C3-C4 62°; C2-C3-C4-C5 62°; C3-C4-C5-O6 61°; C8-C9-N10-C11 -145° | 3.80
- 4: H22-O1-C2-C3 -179°; O1-C2-C3-C4 61°; C2-C3-C4-C5 179°; C3-C4-C5-O6 -76°; C8-C9-N10-C11 5° | 4.21